Effects of one substituent, computed (isolated molecules, 298.15 K, ±0.5 kcal/mol)

Bond dissociation enthalpy:

substituent: molecule | product | bond dissociation enthalpy (kcal/mol)
- 4-nitrophenyl: N#CCCCc1ccc([N+](=O)[O-])cc1 | N#CCC[CH]c1ccc([N+](=O)[O-])cc1 + [H] | 89.1
- ethynyl: C#CCCCC#N | C#C[CH]CCC#N + [H] | 89.7
- acetyl: CC(=O)CCCC#N | CC(=O)[CH]CCC#N + [H] | 93.4
- carbamoyl: N#CCCCC(N)=O | N#CCC[CH]C(N)=O + [H] | 95.6
- methylsulfonyl: CS(=O)(=O)CCCC#N | CS(=O)(=O)[CH]CCC#N + [H] | 101.1

Deprotonation enthalpy:

substituent: molecule | product | deprotonation enthalpy (kcal/mol)
- carboxymethyl: CC(=O)OC(CC(=O)O)CC1CC1 | [CH2-]C(=O)OC(CC(=O)O)CC1CC1 | 351.7
- trifluoromethyl: CC(=O)OC(CC1CC1)C(F)(F)F | [CH2-]C(=O)OC(CC1CC1)C(F)(F)F | 361.8
- mercapto: CC(=O)OC(S)CC1CC1 | [CH2-]C(=O)OC(S)CC1CC1 | 363.9
- chloromethyl: CC(=O)OC(CCl)CC1CC1 | [CH2-]C(=O)OC(CCl)CC1CC1 | 364.5
- H: CC(=O)OCCC1CC1 | [CH2-]C(=O)OCCC1CC1 | 371.6